Heats of reaction, computed (gas phase, 298.15 K, from a machine-learned potential, ±0.6 kcal/mol)

| reaction | type | heat of reaction (kcal/mol) |
| --- | --- | --- |
| CC(=O)NC(Cl)OB(O)O + Cl -> CC(=O)NCOB(O)O + ClCl | reverse of the chlorination of a saturated carbon | 27.7 |
| CC(=O)O + NCOB(O)O -> CC(=O)NCOB(O)O + O | reverse of the hydrolysis of the C(=O)-N bond | -4.5 |
| CCC + COB(O)O -> CCCOB(O)O + C | reverse of the exchange of groups with methane | -5.7 |
| CC(Cl)COB(O)O + Cl -> CCCOB(O)O + ClCl | reverse of the chlorination of a saturated carbon | 31.3 |
| OB(O)OCCl + Cl -> COB(O)O + ClCl | reverse of the chlorination of a saturated carbon | 30.4 |
| O=C(COB(O)O)OCCl + Cl -> COC(=O)COB(O)O + ClCl | reverse of the chlorination of a saturated carbon | 28.9 |
| COC(=O)C(Cl)OB(O)O + Cl -> COC(=O)COB(O)O + ClCl | reverse of the chlorination of a saturated carbon | 27.3 |
| CCOC + COB(O)O -> COCCOB(O)O + C | reverse of the exchange of groups with methane | -4.9 |
| COC(Cl)COB(O)O + Cl -> COCCOB(O)O + ClCl | reverse of the chlorination of a saturated carbon | 33.6 |
| C[Si](C)(C)C(Cl)OB(O)O + Cl -> C[Si](C)(C)COB(O)O + ClCl | reverse of the chlorination of a saturated carbon | 32.6 |
| C[Si](C)(CCl)COB(O)O + Cl -> C[Si](C)(C)COB(O)O + ClCl | reverse of the chlorination of a saturated carbon | 25.8 |
| CC#N + COB(O)O -> N#CCOB(O)O + C | reverse of the exchange of groups with methane | 1.1 |
| N#CC(Cl)OB(O)O + Cl -> N#CCOB(O)O + ClCl | reverse of the chlorination of a saturated carbon | 25.8 |
| NC(=O)c1ccc(COB(O)O)cc1 -> N#Cc1ccc(COB(O)O)cc1 + O | reverse of the addition of water to the C≡N bond | 17.2 |
| COB(O)O + Cc1ccc(C#N)cc1 -> N#Cc1ccc(COB(O)O)cc1 + C | reverse of the exchange of groups with methane | -3.7 |
| CCOB(O)O + CN -> NCCOB(O)O + C | reverse of the exchange of groups with methane | -4.8 |
| CCN + COB(O)O -> NCCOB(O)O + C | reverse of the exchange of groups with methane | -6.1 |
| NC(Cl)OB(O)O + Cl -> NCOB(O)O + ClCl | reverse of the chlorination of a saturated carbon | 31.9 |
| Nc1ccc(C(Cl)OB(O)O)cc1 + Cl -> Nc1ccc(COB(O)O)cc1 + ClCl | reverse of the chlorination of a saturated carbon | 31.6 |
| COB(O)O + Cc1ccc(N)cc1 -> Nc1ccc(COB(O)O)cc1 + C | reverse of the exchange of groups with methane | -5.0 |
| CCCOB(O)O + O=CO -> O=C(O)CCOB(O)O + C | reverse of the exchange of groups with methane | -9.3 |
| CC(=O)O + CCOB(O)O -> O=C(O)CCOB(O)O + C | reverse of the exchange of groups with methane | -1.7 |